Calculated acidities (gas phase, 298.15 K, ±0.5 kcal/mol)

CCCOC(=O)NCC(C)C:

ion formed: atom | deprotonation enthalpy (kcal/mol)
- CCCOC(=O)[N-]CC(C)C: N | 359.6

CSc1ccc(C=O)[nH]1:

- CSc1ccc(C=O)[n-]1: N | 340.0

SCN1CCOC1:

- [S-]CN1CCOC1: S | 348.6

NCC1CC(S)CCC1=O:

- NCC1CC([S-])CCC1=O: S | 343.4
- NC[C-]1CC(S)CCC1=O: C | 357.8
- NCC1CC(S)C[CH-]C1=O: C | 358.6
- [NH-]CC1CC(S)CCC1=O: N | 383.9

NC(=O)CC(=O)c1cccc(Br)c1:

- NC(=O)[CH-]C(=O)c1cccc(Br)c1: C | 332.0
- [NH-]C(=O)CC(=O)c1cccc(Br)c1: N | 349.1

CCOc1cn(CCCl)c(N)c1N(C)C:

- CCOc1cn(CCCl)c([NH-])c1N(C)C: N | 361.6

C#Cc1cncc([N+](=O)[O-])c1:

- [C-]#Cc1cncc([N+](=O)[O-])c1: C | 356.8

C=Cc1cccc(C(N)=O)c1C=C:

- C=Cc1cccc(C([NH-])=O)c1C=C: N | 352.7

CC(=O)OCOC(=O)COC(C)=O:

- CC(=O)O[CH-]C(=O)OCOC(C)=O: C | 357.1
- [CH2-]C(=O)OCOC(=O)COC(C)=O: C | 357.6
- [CH2-]C(=O)OCC(=O)OCOC(C)=O: C | 361.6

CC(C)C1NCC(S)(C=O)c2cnnnc21:

- CC(C)C1NCC([S-])(C=O)c2cnnnc21: S | 320.2